Bond lengths and angles (computed, isolated molecules, atoms numbered as in the SMILES, hydrogens last)

CC[C@@H]1[C@@H]2[C@H](C[C@@H]1OC(=O)c1ccccn1)OCC[C@@H]2C(C)(C)C

| bond | length (Å) |
| --- | --- |
| C1-C2 | 1.523 |
| C2-C3 | 1.535 |
| C3-C4 | 1.559 |
| C4-C5 | 1.539 |
| C5-C6 | 1.511 |
| C6-C7 | 1.519 |
| C7-O8 | 1.439 |
| O8-C9 | 1.330 |
| C9=O10 | 1.208 |
| C9-C11 | 1.501 |
| C11:C12 | 1.392 |
| C12:C13 | 1.387 |
| C13:C14 | 1.388 |
| C14:C15 | 1.391 |
| C15:N16 | 1.333 |
| C5-O17 | 1.421 |
| O17-C18 | 1.413 |
| C18-C19 | 1.516 |
| C19-C20 | 1.528 |
| C20-C21 | 1.550 |
| C21-C22 | 1.530 |
| C21-C23 | 1.534 |
| C21-C24 | 1.529 |
| C7-C3 | 1.554 |
| N16:C11 | 1.335 |
| C20-C4 | 1.541 |

| angle | value (degrees) |
| --- | --- |
| C1-C2-C3 | 114.3 |
| C2-C3-C4 | 112.0 |
| C2-C3-C7 | 112.5 |
| C4-C3-C7 | 103.9 |
| C3-C4-C5 | 104.7 |
| C3-C4-C20 | 120.2 |
| C5-C4-C20 | 110.0 |
| C4-C5-C6 | 103.1 |
| C4-C5-O17 | 112.7 |
| C6-C5-O17 | 105.1 |
| C5-C6-C7 | 100.9 |
| C6-C7-O8 | 108.5 |
| C6-C7-C3 | 105.4 |
| O8-C7-C3 | 114.0 |

CC[C@@H]1[C@H]2[C@@H](C[C@H]1OC(=O)c1ccccn1)OCC[C@@H]2C(C)(C)C

| bond | length (Å) |
| --- | --- |
| C1-C2 | 1.525 |
| C2-C3 | 1.530 |
| C3-C4 | 1.549 |
| C4-C5 | 1.550 |
| C5-C6 | 1.530 |
| C6-C7 | 1.517 |
| C7-O8 | 1.450 |
| O8-C9 | 1.345 |
| C9=O10 | 1.201 |
| C9-C11 | 1.503 |
| C11:C12 | 1.393 |
| C12:C13 | 1.389 |
| C13:C14 | 1.386 |
| C14:C15 | 1.392 |
| C15:N16 | 1.331 |
| C5-O17 | 1.419 |
| O17-C18 | 1.422 |
| C18-C19 | 1.526 |
| C19-C20 | 1.531 |
| C20-C21 | 1.552 |
| C21-C22 | 1.531 |
| C21-C23 | 1.529 |
| C21-C24 | 1.530 |
| C7-C3 | 1.529 |
| N16:C11 | 1.335 |
| C20-C4 | 1.540 |

| angle | value (degrees) |
| --- | --- |
| C1-C2-C3 | 113.1 |
| C2-C3-C4 | 114.9 |
| C2-C3-C7 | 111.3 |
| C4-C3-C7 | 101.4 |
| C3-C4-C5 | 104.0 |
| C3-C4-C20 | 119.3 |
| C5-C4-C20 | 110.8 |
| C4-C5-C6 | 106.3 |
| C4-C5-O17 | 110.6 |
| C6-C5-O17 | 108.1 |
| C5-C6-C7 | 105.8 |
| C6-C7-O8 | 106.4 |
| C6-C7-C3 | 104.8 |
| O8-C7-C3 | 109.3 |

CC[C@@H]1[C@H]2[C@H](C(C)(C)C)CCO[C@@H]2C[C@@H]1OC(=O)c1ccccn1

| bond | length (Å) |
| --- | --- |
| C1-C2 | 1.525 |
| C2-C3 | 1.529 |
| C3-C4 | 1.545 |
| C4-C5 | 1.547 |
| C5-C6 | 1.552 |
| C6-C7 | 1.534 |
| C6-C8 | 1.529 |
| C6-C9 | 1.534 |
| C5-C10 | 1.540 |
| C10-C11 | 1.519 |
| C11-O12 | 1.415 |
| O12-C13 | 1.406 |
| C13-C14 | 1.513 |
| C14-C15 | 1.530 |
| C15-O16 | 1.445 |
| O16-C17 | 1.328 |
| C17=O18 | 1.209 |
| C17-C19 | 1.500 |
| C19:C20 | 1.392 |
| C20:C21 | 1.387 |
| C21:C22 | 1.388 |
| C22:C23 | 1.391 |
| C23:N24 | 1.333 |
| C15-C3 | 1.551 |
| N24:C19 | 1.335 |
| C13-C4 | 1.537 |

| angle | value (degrees) |
| --- | --- |
| C1-C2-C3 | 112.1 |
| C2-C3-C4 | 119.9 |
| C2-C3-C15 | 110.7 |
| C4-C3-C15 | 103.2 |
| C3-C4-C5 | 124.5 |
| C3-C4-C13 | 100.6 |
| C5-C4-C13 | 106.6 |
| C4-C5-C6 | 118.6 |
| C4-C5-C10 | 105.3 |
| C6-C5-C10 | 112.5 |
| C5-C6-C7 | 111.2 |
| C5-C6-C8 | 111.7 |
| C5-C6-C9 | 109.0 |
| C7-C6-C8 | 107.2 |

COC[C@@](O)(OC)C1CC1

| bond | length (Å) |
| --- | --- |
| C1-O2 | 1.420 |
| O2-C3 | 1.414 |
| C3-C4 | 1.527 |
| C4-O5 | 1.400 |
| C4-O6 | 1.417 |
| O6-C7 | 1.418 |
| C4-C8 | 1.507 |
| C8-C9 | 1.502 |
| C9-C10 | 1.500 |
| C10-C8 | 1.502 |

| angle | value (degrees) |
| --- | --- |
| C1-O2-C3 | 114.0 |
| O2-C3-C4 | 111.2 |
| C3-C4-O5 | 108.9 |
| C3-C4-O6 | 105.4 |
| C3-C4-C8 | 111.1 |
| O5-C4-O6 | 111.1 |
| O5-C4-C8 | 109.0 |
| O6-C4-C8 | 111.4 |
| C4-O6-C7 | 114.7 |
| C4-C8-C9 | 120.7 |
| C4-C8-C10 | 119.9 |
| C9-C8-C10 | 59.9 |
| C8-C9-C10 | 60.0 |
| C9-C10-C8 | 60.1 |